Tautomers, computed (isolated molecules, 298.15 K, ±0.6 kcal/mol)

tautomer A	tautomer B	ΔH (A to B) (kcal/mol)	ΔG (A to B) (kcal/mol)	B at equilibrium (%)
OC(O)=C1C=Nc2cc(F)ccc21	O=C(O)c1c[nH]c2cc(F)ccc12	-29.0	-28.5	>99
O=C(O)C1C=Nc2cc(F)ccc21	O=C(O)c1c[nH]c2cc(F)ccc12	-16.8	-16.6	>99